Electron affinities of radicals, calculated (gas phase, 298.15 K, ±2 kJ/mol)

radical	anion	electron affinity (kJ/mol)
[NH]CCOC(=O)NCC1CC1	[NH-]CCOC(=O)NCC1CC1	94.8
NCCOC(=O)[N]CC1CC1	NCCOC(=O)[N-]CC1CC1	273.0